# Conformers, computed (isolated molecules, atoms numbered as in the SMILES, hydrogens last, machine-learned potential, ±0.1 kcal/mol)

## CO[C@H]1CC[C@@H](Cl)C[C@@H](Cl)CN1P(C)C

conformer	shape	relative energy (kcal/mol)
1	C1-O2-C3-C4 -67°; C11-N12-P13-C14 57°	0.00
2	C1-O2-C3-C4 69°; C11-N12-P13-C14 -53°	0.85
3	C1-O2-C3-C4 169°; C11-N12-P13-C14 -45°	1.58
4	C1-O2-C3-C4 -71°; C11-N12-P13-C14 -72°	3.30
5	C1-O2-C3-C4 169°; C11-N12-P13-C14 154°	3.93

## CC(=O)NCOC(=N)Cc1ccncc1

conformer	shape	relative energy (kcal/mol)
1	C1-C2-N4-C5 176°; C2-N4-C5-O6 -91°; N4-C5-O6-C7 -69°; C5-O6-C7-N8 3°; O6-C7-C9-C10 -179°	0.00
2	C1-C2-N4-C5 174°; C2-N4-C5-O6 -91°; N4-C5-O6-C7 -69°; C5-O6-C7-N8 3°; O6-C7-C9-C10 -177°	0.00
3	C1-C2-N4-C5 -176°; C2-N4-C5-O6 90°; N4-C5-O6-C7 70°; C5-O6-C7-N8 -5°; O6-C7-C9-C10 -68°	1.15
4	C1-C2-N4-C5 -17°; C2-N4-C5-O6 -74°; N4-C5-O6-C7 -71°; C5-O6-C7-N8 -1°; O6-C7-C9-C10 179°	1.87
5	C1-C2-N4-C5 176°; C2-N4-C5-O6 -84°; N4-C5-O6-C7 171°; C5-O6-C7-N8 5°; O6-C7-C9-C10 176°	3.17

## CC(C)[C@H]1O[C@H]1c1ccc(Cl)cc1

conformer	shape	relative energy (kcal/mol)
1	C1-C2-C4-O5 74°; O5-C6-C7-C8 -2°	0.00
2	C1-C2-C4-O5 -159°; O5-C6-C7-C8 162°	3.27

## CC(C)[C@H]1O[C@@H]1c1ccc(Cl)cc1

conformer	shape	relative energy (kcal/mol)
1	C1-C2-C4-O5 75°; O5-C6-C7-C8 162°	0.00
2	C1-C2-C4-O5 -170°; O5-C6-C7-C8 162°	0.67
3	C1-C2-C4-O5 72°; O5-C6-C7-C8 -20°	0.76

## CC(=O)N/C=C/N

conformer	shape	relative energy (kcal/mol)
1	C1-C2-N4-C5 179°; C2-N4-C5-C6 -174°; C5-C6-N7-H14 -138°	0.00
2	C1-C2-N4-C5 180°; C2-N4-C5-C6 4°; C5-C6-N7-H14 19°	0.92
3	C1-C2-N4-C5 4°; C2-N4-C5-C6 156°; C5-C6-N7-H14 140°	1.92
4	C1-C2-N4-C5 1°; C2-N4-C5-C6 -5°; C5-C6-N7-H14 -138°	5.34

## CC(=O)N/C=C\N

conformer	shape	relative energy (kcal/mol)
1	C1-C2-N4-C5 -179°; C2-N4-C5-C6 -42°; C5-C6-N7-H14 37°; hydrogen bond N7-H···O3 1.91 Å	0.00
2	C1-C2-N4-C5 171°; C2-N4-C5-C6 171°; C5-C6-N7-H14 -170°	1.52